## Bond strengths, computed (gas phase, 298.15 K, ±0.5 kcal/mol)

### CC(C)(C)C1CCSN1

bond,radicals formed,bond dissociation enthalpy (kcal/mol)
C-H,[CH2]C(C)(C)C1CCSN1 + hydrogen atom ([H]),101.1
C-H,CC(C)(C)C1[CH]CSN1 + hydrogen atom ([H]),97.9
C-H,CC(C)(C)[C]1CCSN1 + hydrogen atom ([H]),93.5
C-H,CC(C)(C)C1C[CH]SN1 + hydrogen atom ([H]),91.4
C-C,methyl radical ([CH3]) + C[C](C)C1CCSN1,86.6
C-C,tert-butyl radical (C[C](C)C) + [CH]1CCSN1,81.9
N-H,CC(C)(C)C1CCS[N]1 + hydrogen atom ([H]),77.4

### CC(C)(C)CPCN

bond,radicals formed,bond dissociation enthalpy (kcal/mol)
C-H,[CH2]C(C)(C)CPCN + hydrogen atom ([H]),102.4
N-H,CC(C)(C)CPC[NH] + hydrogen atom ([H]),98.5
C-H,CC(C)(C)[CH]PCN + hydrogen atom ([H]),96.2
C-H,CC(C)(C)CP[CH]N + hydrogen atom ([H]),87.9
C-C,methyl radical ([CH3]) + C[C](C)CPCN,85.7
C-C,tert-butyl radical (C[C](C)C) + [CH2]PCN,81.7
P-H,CC(C)(C)C[P]CN + hydrogen atom ([H]),80.4
C-N,[CH2]PCC(C)(C)C + amino radical ([NH2]),79.4
C-P,[CH2]C(C)(C)C + NC[PH],72.1
C-P,CC(C)(C)C[PH] + [CH2]N,63.0

### Oc1ccc(F)cn1

bond,radicals formed,bond dissociation enthalpy (kcal/mol)
C-F,Oc1cc[c]cn1 + fluorine atom ([F]),125.6
C-H,Oc1c[c]c(F)cn1 + hydrogen atom ([H]),115.0
C-H,Oc1[c]cc(F)cn1 + hydrogen atom ([H]),114.8
C-O,hydroxyl radical ([OH]) + Fc1cc[c]nc1,114.8
C-H,Oc1ccc(F)[c]n1 + hydrogen atom ([H]),109.8
O-H,[O]c1ccc(F)cn1 + hydrogen atom ([H]),95.1

### CC=NCB(O)O

bond,radicals formed,bond dissociation enthalpy (kcal/mol)
B-O,CC=NC[B]O + hydroxyl radical ([OH]),150.7
O-H,CC=NCB([O])O + hydrogen atom ([H]),115.4
C-H,C[C]=NCB(O)O + hydrogen atom ([H]),97.6
C-B,[CH2]N=CC + O[B]O,93.6
C-C,methyl radical ([CH3]) + [CH]=NCB(O)O,90.9
C-H,[CH2]C=NCB(O)O + hydrogen atom ([H]),90.7
C-H,CC=N[CH]B(O)O + hydrogen atom ([H]),84.3
C-N,CC=[N] + [CH2]B(O)O,72.2

### CNc1cn[nH]c1

bond,radicals formed,bond dissociation enthalpy (kcal/mol)
C-H,CNc1[c]n[nH]c1 + hydrogen atom ([H]),117.6
C-H,CNc1[c][nH]nc1 + hydrogen atom ([H]),113.5
C-N,C[NH] + [c]1cn[nH]c1,103.3
C-H,[CH2]Nc1cn[nH]c1 + hydrogen atom ([H]),92.0
N-H,CNC1=C[N]N=C1 + hydrogen atom ([H]),91.0
N-H,C[N]c1cn[nH]c1 + hydrogen atom ([H]),85.0
C-N,methyl radical ([CH3]) + [NH]c1cn[nH]c1,69.1

### C=CCCC(C)N(C)C

bond,radicals formed,bond dissociation enthalpy (kcal/mol)
C-H,[CH]=CCCC(C)N(C)C + hydrogen atom ([H]),111.3
C-H,C=[C]CCC(C)N(C)C + hydrogen atom ([H]),107.4
C-H,[CH2]C(CCC=C)N(C)C + hydrogen atom ([H]),101.8
C-C,vinyl radical ([CH]=C) + [CH2]CC(C)N(C)C,100.5
C-H,C=CC[CH]C(C)N(C)C + hydrogen atom ([H]),99.0
C-H,C=CCC[C](C)N(C)C + hydrogen atom ([H]),91.9
C-H,[CH2]N(C)C(C)CCC=C + hydrogen atom ([H]),90.9
C-H,C=C[CH]CC(C)N(C)C + hydrogen atom ([H]),85.4
C-C,C=CCC[CH]N(C)C + methyl radical ([CH3]),81.1
C-C,[CH2]CC=C + C[CH]N(C)C,80.9
C-N,C=CCC[CH]C + C[N]C,77.5
C-N,C=CCCC(C)[N]C + methyl radical ([CH3]),76.5
C-C,allyl radical ([CH2]C=C) + [CH2]C(C)N(C)C,74.9